Computed enthalpies of homolysis of B(Cc1ccccc1)Cc1ccco1 (gas phase, 298.15 K, ±0.6 kcal/mol)

| bond | radicals formed | enthalpy of homolysis (kcal/mol) |
| --- | --- | --- |
| C-H | B(Cc1ccccc1)Cc1cc[c]o1 + [H] | 119.9 |
| C-H | B(Cc1ccccc1)Cc1[c]cco1 + [H] | 119.8 |
| C-H | B(Cc1ccccc1)Cc1c[c]co1 + [H] | 119.6 |
| C-H | B(Cc1cc[c]cc1)Cc1ccco1 + [H] | 112.8 |
| C-H | B(Cc1c[c]ccc1)Cc1ccco1 + [H] | 112.4 |
| C-H | B(Cc1[c]cccc1)Cc1ccco1 + [H] | 112.1 |
| C-C | [CH2]BCc1ccccc1 + [c]1ccco1 | 105.3 |
| B-H | [B](Cc1ccccc1)Cc1ccco1 + [H] | 104.4 |
| C-C | [CH2]BCc1ccco1 + [c]1ccccc1 | 95.6 |
| C-B | [BH]Cc1ccco1 + [CH2]c1ccccc1 | 93.2 |
| C-B | [BH]Cc1ccccc1 + [CH2]c1ccco1 | 89.4 |
| C-H | B([CH]c1ccccc1)Cc1ccco1 + [H] | 81.4 |
| C-H | B([CH]c1ccco1)Cc1ccccc1 + [H] | 76.9 |